Reaction thermochemistry (calculated, gas phase, 298.15 K, ±4 kJ/mol):

reaction	type	ΔH (kJ/mol)
CC(=O)Nc1cccc2ccc(C(N)Cl)cc12 + hydrogen chloride, Cl → CC(=O)Nc1cccc2ccc(CN)cc12 + chlorine, ClCl	reverse of the chlorination of a saturated carbon	142
CC(=O)Nc1cc(Cl)cc2ccc(CN)cc12 + hydrogen chloride, Cl → CC(=O)Nc1cccc2ccc(CN)cc12 + chlorine, ClCl	reverse of the chlorination of the aromatic ring	123
acetic acid, CC(=O)O + Nc1cccc2ccc(CO)cc12 → CC(=O)Nc1cccc2ccc(CO)cc12 + water, O	reverse of the hydrolysis of the C(=O)-N bond	-2
CC(=O)Nc1cc([N+](=O)[O-])cc2ccc(CO)cc12 + water, O → CC(=O)Nc1cccc2ccc(CO)cc12 + nitric acid, O[N+](=O)[O-]	reverse of the nitration of the aromatic ring with nitric acid	127
CC(=O)Nc1cccc2cc([N+](=O)[O-])c(N(C)C)cc12 + water, O → CC(=O)Nc1cccc2ccc(N(C)C)cc12 + nitric acid, O[N+](=O)[O-]	reverse of the nitration of the aromatic ring with nitric acid	98
CC(=O)Nc1ccc([N+](=O)[O-])c2ccc(N(C)C)cc12 + water, O → CC(=O)Nc1cccc2ccc(N(C)C)cc12 + nitric acid, O[N+](=O)[O-]	reverse of the nitration of the aromatic ring with nitric acid	115
acetic acid, CC(=O)O + Nc1ccc2cccc(N)c2c1 → CC(=O)Nc1cccc2ccc(N)cc12 + water, O	reverse of the hydrolysis of the C(=O)-N bond	-3
ethane, CC + Nc1ccc2cccc(NC=O)c2c1 → CC(=O)Nc1cccc2ccc(N)cc12 + methane, C	reverse of the exchange of groups with methane	-36
CC(=O)Nc1ccc([N+](=O)[O-])c2ccc(O)cc12 + water, O → CC(=O)Nc1cccc2ccc(O)cc12 + nitric acid, O[N+](=O)[O-]	reverse of the nitration of the aromatic ring with nitric acid	114
acetic acid, CC(=O)O + Nc1cccc2ccc(O)cc12 → CC(=O)Nc1cccc2ccc(O)cc12 + water, O	reverse of the hydrolysis of the C(=O)-N bond	-3
CC(=O)Nc1cccc2c(Cl)cc(OC(C)=O)cc12 + hydrogen chloride, Cl → CC(=O)Nc1cccc2ccc(OC(C)=O)cc12 + chlorine, ClCl	reverse of the chlorination of the aromatic ring	119
CC(=O)Nc1c([N+](=O)[O-])ccc2ccc(OC(C)=O)cc12 + water, O → CC(=O)Nc1cccc2ccc(OC(C)=O)cc12 + nitric acid, O[N+](=O)[O-]	reverse of the nitration of the aromatic ring with nitric acid	117
CS(=O)(=O)c1ccc2cccc(NC(=O)CCl)c2c1 + hydrogen chloride, Cl → CC(=O)Nc1cccc2ccc(S(C)(=O)=O)cc12 + chlorine, ClCl	reverse of the chlorination of a saturated carbon	112
acetic acid, CC(=O)O + CS(=O)(=O)c1ccc2cccc(N)c2c1 → CC(=O)Nc1cccc2ccc(S(C)(=O)=O)cc12 + water, O	reverse of the hydrolysis of the C(=O)-N bond	-1
N#Cc1cccc2ccc(OC(=O)CCl)cc12 + hydrogen chloride, Cl → CC(=O)Oc1ccc2cccc(C#N)c2c1 + chlorine, ClCl	reverse of the chlorination of a saturated carbon	94
CC(=O)Oc1ccc2cc([N+](=O)[O-])cc(C#N)c2c1 + water, O → CC(=O)Oc1ccc2cccc(C#N)c2c1 + nitric acid, O[N+](=O)[O-]	reverse of the nitration of the aromatic ring with nitric acid	119